# Acidities (computed, isolated molecules, 298.15 K, from a machine-learned potential, ±2 kJ/mol)

## COC1CC(=O)N(c2ccccc2)C1

| ion formed | atom | deprotonation enthalpy (kJ/mol) |
| --- | --- | --- |
| COC1[CH-]C(=O)N(c2ccccc2)C1 | C | 1496 |

## O=C1C=CCCC1

| ion formed | atom | deprotonation enthalpy (kJ/mol) |
| --- | --- | --- |
| O=C1C=CCC[CH-]1 | C | 1543 |

## C#CCCN(C=O)CCC=C

| ion formed | atom | deprotonation enthalpy (kJ/mol) |
| --- | --- | --- |
| [C-]#CCCN(C=O)CCC=C | C | 1550 |

## SCOCOc1ccccc1

| ion formed | atom | deprotonation enthalpy (kJ/mol) |
| --- | --- | --- |
| [S-]COCOc1ccccc1 | S | 1438 |

## O=C(O)CC=CC(=O)C[N+](=O)[O-]

| ion formed | atom | deprotonation enthalpy (kJ/mol) |
| --- | --- | --- |
| O=C(C=CCC(=O)O)[CH-][N+](=O)[O-] | C | 1327 |
| O=C(O)[CH-]C=CC(=O)C[N+](=O)[O-] | C | 1348 |
| O=C([O-])CC=CC(=O)C[N+](=O)[O-] | O | 1369 |